**Electron affinities of radicals (calculated, isolated molecules, 298.15 K, ±0.5 kcal/mol)**

| radical | anion | electron affinity (kcal/mol) |
| --- | --- | --- |
| C1CC2COCC2C[N]1 | C1CC2COCC2C[N-]1 | 23.9 |
| [CH2]C(=O)Nc1ncc(C)cn1 | [CH2-]C(=O)Nc1ncc(C)cn1 | 43.8 |
| [CH2]C(=O)Nc1cc(N(C)C)on1 | [CH2-]C(=O)Nc1cc(N(C)C)on1 | 46.4 |
| CC[CH]C(=O)SCN | CC[CH-]C(=O)SCN | 48.3 |
| [O]Cc1c[nH]c2cc(C(F)(F)F)ccc12 | [O-]Cc1c[nH]c2cc(C(F)(F)F)ccc12 | 52.7 |
| CC#C[CH]C(=O)SCC(F)F | CC#C[CH-]C(=O)SCC(F)F | 55.7 |
| CC(=O)[N]c1ncc(C)cn1 | CC(=O)[N-]c1ncc(C)cn1 | 66.9 |
| CC(=O)[N]c1cc(N(C)C)on1 | CC(=O)[N-]c1cc(N(C)C)on1 | 67.6 |
| OCC1=C[N]c2cc(C(F)(F)F)ccc21 | OCc1c[n-]c2cc(C(F)(F)F)ccc12 | 71.7 |
| [NH]S(=O)(=O)CC1(Cl)CC2SCOC2N1C(F)F | [NH-]S(=O)(=O)CC1(Cl)CC2SCOC2N1C(F)F | 90.6 |